A relaxed molecule: computed positions (Å); atoms in the order of the SMILES, hydrogens last

CO/C(CC1CCC1)=N/CC(=O)O

Positions:
C1 1.929 2.261 -1.000
O2 1.698 1.164 -0.118
C3 0.431 0.987 0.288
C4 0.301 -0.235 1.145
C5 0.041 -1.472 0.296
C6 0.030 -2.848 0.996
C7 0.721 -3.433 -0.255
C8 1.168 -2.001 -0.620
N9 -0.490 1.777 -0.091
C10 -1.850 1.547 0.360
C11 -2.790 2.574 -0.256
O12 -3.971 2.571 -0.044
O13 -2.193 3.473 -1.042
H14 1.670 3.199 -0.516
H15 2.989 2.229 -1.227
H16 1.339 2.151 -1.907
H17 -0.510 -0.097 1.861
H18 1.229 -0.368 1.701
H19 -0.876 -1.346 -0.284
H20 -0.931 -3.258 1.298
H21 0.704 -2.846 1.853
H22 -0.009 -3.814 -0.967
H23 1.494 -4.183 -0.103
H24 2.145 -1.769 -0.194
H25 1.159 -1.705 -1.666
H26 -1.948 1.644 1.444
H27 -2.231 0.563 0.084
H28 -1.247 3.232 -1.034